Calculated electron affinities of radicals (isolated molecules, 298.15 K, from a machine-learned potential, ±2 kJ/mol)

| radical | anion | electron affinity (kJ/mol) |
| --- | --- | --- |
| [NH]C1CCC(F)CC1 | [NH-]C1CCC(F)CC1 | 103.7 |
| CC(C)c1cc(C(=O)O)nc(C[O])n1 | CC(C)c1cc(C(=O)O)nc(C[O-])n1 | 246.4 |
| CC(C)c1cc(C([O])=O)nc(CO)n1 | CC(C)c1cc(C(=O)[O-])nc(CO)n1 | 390.8 |